Reaction energies, computed (isolated molecules, 298.15 K, ±0.8 kcal/mol):

reaction: type; heat of reaction (kcal/mol); ΔG (kcal/mol)
CC(Cl)c1cc(Cc2ccccc2)n[nH]1 ⇌ C=Cc1cc(Cc2ccccc2)n[nH]1 + Cl (hydrogen chloride): reverse of the addition of hydrogen chloride to the C=C bond; 13.8; 2.6
OCCc1cc(Cc2ccccc2)n[nH]1 ⇌ C=Cc1cc(Cc2ccccc2)n[nH]1 + O (water): reverse of the addition of water to the C=C bond; 8.5; -3.2
C=Cc1cc(Cc2cccc(Cl)c2)n[nH]1 + Cl (hydrogen chloride) ⇌ C=Cc1cc(Cc2ccccc2)n[nH]1 + ClCl (chlorine): reverse of the chlorination of the aromatic ring; 29.8; 29.0
ClCCc1cc(Cc2ccccc2)n[nH]1 ⇌ C=Cc1cc(Cc2ccccc2)n[nH]1 + Cl (hydrogen chloride): reverse of the addition of hydrogen chloride to the C=C bond; 12.9; 1.7
CCc1cc(Cc2ccccc2)n[nH]1 ⇌ C=Cc1cc(Cc2ccccc2)n[nH]1 + [H][H] (hydrogen): reverse of the hydrogenation of the C=C bond; 27.9; 19.4
CC(O)c1cc(Cc2ccccc2)n[nH]1 ⇌ C=Cc1cc(Cc2ccccc2)n[nH]1 + O (water): reverse of the addition of water to the C=C bond; 9.7; -1.8
C=Cc1[nH]nc(Cc2ccccc2)c1Cl + Cl (hydrogen chloride) ⇌ C=Cc1cc(Cc2ccccc2)n[nH]1 + ClCl (chlorine): reverse of the chlorination of the aromatic ring; 27.5; 26.8